Computed conformers (gas phase, atoms numbered as in the SMILES, hydrogens last, machine-learned potential, ±0.004 eV)

CP(C)NC(=O)c1c(N)cc(S)c(C#N)c1/N=C\c1cc[nH]c1

conformer	shape	ΔE (eV)
1	C1-P2-N4-C5 49°; P2-N4-C5-O6 3°; N4-C5-C7-C8 -157°; C7-C8-N9-H31 -170°; C10-C11-S12-H34 -179°; hydrogen bond N4-H···N17 1.92 Å; hydrogen bond N9-H···O6 1.84 Å	0.000
2	C1-P2-N4-C5 -180°; P2-N4-C5-O6 -8°; N4-C5-C7-C8 158°; C7-C8-N9-H31 15°; C10-C11-S12-H34 179°; hydrogen bond N4-H···N17 1.96 Å; hydrogen bond N9-H···O6 1.83 Å	0.050
3	C1-P2-N4-C5 -49°; P2-N4-C5-O6 -3°; N4-C5-C7-C8 156°; C7-C8-N9-H31 170°; C10-C11-S12-H34 -2°; hydrogen bond N4-H···N17 1.94 Å; hydrogen bond N9-H···O6 1.85 Å	0.082
4	C1-P2-N4-C5 -80°; P2-N4-C5-O6 8°; N4-C5-C7-C8 -159°; C7-C8-N9-H31 -169°; C10-C11-S12-H34 1°; hydrogen bond N4-H···N17 1.94 Å; hydrogen bond N9-H···O6 1.83 Å	0.109

CP(C)NC(=O)c1cnncc1Cl

conformer	shape	ΔE (eV)
1	C1-P2-N4-C5 52°; P2-N4-C5-O6 -2°; N4-C5-C7-C8 147°	0.000
2	C1-P2-N4-C5 125°; P2-N4-C5-O6 -174°; N4-C5-C7-C8 -115°	0.047
3	C1-P2-N4-C5 -178°; P2-N4-C5-O6 5°; N4-C5-C7-C8 159°	0.071

CP(C)NC(=O)c1conn1

conformer	shape	ΔE (eV)
1	C1-P2-N4-C5 -51°; P2-N4-C5-O6 0°; N4-C5-C7-C8 180°	0.000
2	C1-P2-N4-C5 -79°; P2-N4-C5-O6 5°; N4-C5-C7-C8 -180°	0.083
3	C1-P2-N4-C5 -146°; P2-N4-C5-O6 159°; N4-C5-C7-C8 162°	0.207
4	C1-P2-N4-C5 51°; P2-N4-C5-O6 0°; N4-C5-C7-C8 1°	0.265
5	C1-P2-N4-C5 149°; P2-N4-C5-O6 166°; N4-C5-C7-C8 -24°	0.318